Geometry, computed (gas phase, Å, at the energy minimum)

CN(C)[C@@H](N)[C@@]1(Br)CC[C@@H](CO)[C@@](S)(C(F)(F)F)[C@H](S(C)(=O)=O)C1, C13H24BrF3N2O3S2

48
CN(C)[C@@H](N)[C@@]1(Br)CC[C@@H](CO)[C@@](S)(C(F)(F)F)[C@H](S(C)(=O)=O)C1
Br 3.314 0.351 0.575
H -0.539 -0.202 4.626
H 2.117 2.248 1.962
H -0.322 1.496 4.195
F -2.820 -0.967 -2.402
H 2.677 -0.394 3.082
O -0.360 2.516 -2.947
C -1.176 3.027 -0.513
H -0.827 -3.612 -0.392
H 0.647 2.704 2.521
C 1.871 0.019 3.680
F -1.714 -2.118 -3.836
H 1.724 -0.624 4.546
C 1.046 -1.384 0.549
H 2.035 -1.677 -1.359
C 0.661 0.839 1.692
H -0.176 3.209 -0.137
N 0.630 0.056 2.925
H -1.629 3.944 -0.884
O -2.604 1.750 -2.199
C 1.333 0.110 0.512
C -1.732 -0.941 -3.195
H 1.420 -3.128 -0.622
N 1.123 2.216 1.773
C 0.956 0.761 -0.822
H 0.037 -1.513 0.940
H -1.116 0.097 -0.540
S -1.214 1.965 -1.930
H 1.704 -1.849 1.279
C -0.456 0.422 -1.346
H -1.400 0.455 3.234
C -0.460 0.483 3.784
F -1.934 -0.009 -4.112
S 0.882 -0.538 -3.672
H 0.147 -2.784 -2.504
H 2.182 1.008 4.046
H -1.812 2.591 0.253
H -1.962 -3.171 -1.656
H 1.087 1.833 -0.716
H 0.579 0.732 -3.980
C -1.248 -2.769 -0.941
C -0.077 -2.095 -1.684
O -1.927 -1.959 0.016
H 1.673 0.456 -1.577
C -0.420 -0.745 -2.396
H -0.391 0.883 1.387
C 1.185 -2.078 -0.804
H -2.714 -1.615 -0.410

Rotational constants (GHz): 0.269, 0.132, 0.128

CN(C)[C@@H](N)[C@@]1(Br)CC[C@H](CO)[C@@](S)(C(F)(F)F)[C@@H](S(C)(=O)=O)C1, C13H24BrF3N2O3S2

48
CN(C)[C@@H](N)[C@@]1(Br)CC[C@H](CO)[C@@](S)(C(F)(F)F)[C@@H](S(C)(=O)=O)C1
F -1.829 3.187 1.579
C -0.489 0.478 1.469
H -1.088 -0.422 -3.964
C -0.342 -0.799 -3.267
C 2.338 2.954 0.227
C 2.153 0.472 0.372
C 0.382 -1.311 -0.222
H 0.129 0.067 -2.806
H -1.648 -0.928 0.291
H -2.108 -1.936 2.181
O 3.386 2.836 1.174
H -2.430 -3.161 -2.202
S -2.034 0.434 2.443
H -1.219 -1.425 3.650
Br 0.796 -2.515 1.324
C 0.154 1.889 1.256
O -1.897 1.248 3.620
C -0.156 -2.292 -1.314
H -0.923 0.303 -0.652
H 3.186 0.711 0.125
F -1.456 2.451 -0.407
H -3.001 -1.291 3.586
C -2.077 -1.240 3.012
C 1.704 -0.641 -0.566
H 0.873 1.780 -0.747
F -0.299 4.074 0.378
C -1.877 -2.590 -2.946
H 1.250 -3.770 -1.282
H -1.311 -3.289 -3.573
C -0.729 -0.352 0.193
N 0.856 -3.121 -1.950
C 1.339 1.772 0.243
H 3.078 3.190 2.010
H 2.479 -1.405 -0.608
H 1.618 -2.569 -2.320
H 0.409 -1.350 -3.849
H 0.201 -0.050 2.127
S 0.847 2.515 2.827
H -0.817 -2.974 -0.780
H -0.294 2.463 3.526
H 2.825 2.923 -0.747
N -1.020 -1.619 -2.276
H 1.841 3.913 0.322
O -3.148 0.633 1.565
H 2.187 0.127 1.406
C -0.867 2.911 0.708
H -2.593 -2.056 -3.567
H 1.625 -0.223 -1.572

Rotational constants (GHz): 0.231, 0.144, 0.136

CN(C)[C@@H](N)[C@]1(Br)CC[C@@H](CO)[C@](S)(C(F)(F)F)[C@H](S(C)(=O)=O)C1, C13H24BrF3N2O3S2

48
CN(C)[C@@H](N)[C@]1(Br)CC[C@@H](CO)[C@](S)(C(F)(F)F)[C@H](S(C)(=O)=O)C1
H -2.900 0.891 -1.514
H -0.361 -3.438 -2.534
H -3.717 -1.289 -1.834
C 0.810 -0.019 -0.173
H -1.506 0.278 -2.370
C 0.425 -1.187 -1.104
N 0.581 2.328 1.628
O 1.593 -3.383 -2.107
C -0.894 -2.845 0.347
C 0.187 3.613 2.190
H 1.026 4.319 2.239
C -0.955 -1.875 -0.848
H -0.194 3.460 3.199
H 1.893 -0.024 -0.055
S 1.919 -2.211 -1.343
H 1.889 -3.510 0.655
S -1.512 -2.782 -2.334
C 2.519 -2.735 0.238
F -0.271 -2.271 1.398
H 1.034 1.503 3.478
F -0.222 -3.963 0.071
H 0.636 3.420 -0.129
C -1.894 0.498 -1.373
H -1.958 -0.541 0.507
C 1.534 1.691 2.529
H -0.609 4.052 1.590
H 2.767 2.958 -0.741
O -4.405 -0.378 -0.179
H 3.510 -3.122 0.012
F -2.093 -3.220 0.789
C 0.416 1.379 -0.640
H -1.423 1.687 0.345
Br 1.100 1.681 -2.473
C -2.046 -0.795 -0.555
H 1.864 0.731 2.138
C 1.060 2.488 0.249
C -1.087 1.592 -0.691
H 2.985 1.772 0.341
H -3.656 -2.296 -0.394
C -3.491 -1.291 -0.769
H 0.366 -0.153 0.812
H 0.367 -0.803 -2.126
O 2.894 -1.293 -1.854
H -1.279 2.547 -1.184
N 2.500 2.647 0.183
H 2.600 -1.882 0.906
H -4.419 -0.539 0.766
H 2.417 2.311 2.713

Rotational constants (GHz): 0.222, 0.151, 0.133

CN(C)[C@@H](N)C[C@@]1(B(O)O)CC[C@@H](B(O)O)S1, C8H20B2N2O4S

37
CN(C)[C@@H](N)C[C@@]1(B(O)O)CC[C@@H](B(O)O)S1
C 0.234 -1.574 -1.045
N 1.151 -1.972 -2.118
C 0.234 1.205 1.694
H -0.262 4.779 -0.321
H 3.070 -1.553 -1.268
O -2.376 3.862 -0.873
H 0.897 0.882 2.500
C -1.914 2.188 1.052
C -0.973 1.955 2.236
O 0.196 -1.793 2.700
N -0.224 -2.677 -0.229
H 2.376 -3.145 -0.889
H -3.171 3.341 -0.982
O -2.031 -1.465 2.177
C 1.262 -0.958 -3.151
H 3.007 -2.822 -2.497
H -0.634 -3.396 -0.809
H 0.531 -3.098 0.297
H -2.953 2.234 1.382
H 1.801 -0.057 -2.824
H 1.100 0.374 -0.706
H 0.267 -0.661 -3.480
C -0.288 -0.004 0.897
C 0.756 -0.479 -0.115
H -2.599 -1.001 1.553
H -0.683 2.903 2.689
H -1.474 1.350 2.993
S -1.754 0.675 -0.000
H -0.645 -1.179 -1.560
H 1.627 -0.858 0.434
B -1.556 3.416 0.126
C 2.465 -2.383 -1.662
H 1.796 -1.374 -4.004
H 1.085 -1.476 2.548
H 0.803 1.861 1.032
O -0.380 4.073 0.319
B -0.737 -1.174 1.906

Rotational constants (GHz): 0.558, 0.298, 0.234

CN(C)[C@@H](N)C[C@@]1(B(O)O)CC[C@H](B(O)O)S1, C8H20B2N2O4S

37
CN(C)[C@@H](N)C[C@@]1(B(O)O)CC[C@H](B(O)O)S1
O 4.111 2.496 2.071
B 3.610 1.779 1.026
C -1.131 -1.303 -0.629
H 4.814 3.087 1.792
H -1.469 -3.054 1.374
H -0.946 -1.470 -2.672
H -1.897 0.428 0.369
N -2.333 -2.083 -0.320
C -2.373 -2.501 1.075
H -2.490 -1.645 1.732
H -1.535 -3.927 -1.032
C -2.406 -3.265 -1.165
H 1.556 2.169 2.719
H -0.237 -1.943 -0.561
B -0.205 1.463 -1.546
H 3.641 1.423 -0.851
O 0.707 1.679 -2.539
H 2.850 -0.052 1.967
H -3.231 -3.154 1.220
C -0.956 -0.130 0.332
H 1.525 1.212 -2.349
H 0.681 0.644 2.594
H -0.598 2.312 1.262
H 0.882 2.789 0.434
S 1.774 -0.044 -0.174
O -1.419 2.100 -1.635
H -0.737 -0.495 1.334
H -2.078 -0.390 -2.176
H -3.303 -3.828 -0.917
H -1.496 2.573 -2.466
H -2.470 -2.985 -2.213
C 2.447 0.748 1.342
N -1.157 -0.767 -1.980
C 0.147 0.827 -0.129
C 1.235 1.392 2.026
O 4.122 1.968 -0.217
C 0.366 1.947 0.905

Rotational constants (GHz): 0.721, 0.251, 0.223

CN(C)[C@@H](N)C[C@]1(B(O)O)CC[C@@H](B(O)O)S1, C8H20B2N2O4S

37
CN(C)[C@@H](N)C[C@]1(B(O)O)CC[C@@H](B(O)O)S1
O -0.449 -1.842 1.508
H -1.076 -1.803 2.231
C 2.166 0.157 0.175
H 3.118 -0.938 2.493
H 1.928 1.190 -0.084
O -3.838 1.583 -0.758
C -0.909 -1.482 -1.395
H 1.699 -1.797 -0.589
H 2.097 -2.100 1.599
C -2.000 0.570 -2.160
N 3.605 0.060 0.286
C -2.264 -0.808 -1.554
O -3.179 2.701 -2.793
C 2.100 -1.204 2.212
C 1.470 -0.751 -0.822
H -1.306 1.126 0.958
O -1.107 0.426 1.587
S -0.452 1.146 -1.344
H -4.433 2.316 -0.597
H 3.929 -0.871 0.059
H 1.014 0.914 3.256
H -0.980 -2.422 -0.848
C 1.534 1.111 2.323
H -0.480 -1.681 -2.383
B -3.079 1.682 -1.888
H 2.575 1.374 2.520
H -2.938 -1.380 -2.194
H -3.812 3.385 -2.572
B -0.260 -0.531 0.995
H -1.781 0.483 -3.225
H -2.736 -0.697 -0.577
H 1.505 -1.409 3.096
N 1.474 -0.090 1.481
H 1.029 1.930 1.819
H 4.052 0.700 -0.352
H 1.808 -0.542 -1.838
C -0.020 -0.509 -0.625

Rotational constants (GHz): 0.797, 0.274, 0.264